Relaxed molecules, calculated positions (bohr). Atoms in the order of the SMILES, hydrogens last

{"atoms": ["O", "N", "C", "C", "C", "C", "H", "H", "H", "H", "H", "H", "H"],
 "positions": [[-3.416, 4.436, -1.898], [-3.236, 1.971, -0.921], [-0.927, 1.374, -0.584], [-0.272, -1.118, 0.428], [2.004, -1.33, 2.134], [2.121, -2.367, -0.492], [-5.206, 4.653, -2.073], [0.572, 2.709, -1.042], [-1.867, -2.322, 0.837], [3.04, 0.382, 2.53], [1.881, -2.642, 3.688], [2.079, -4.39, -0.738], [3.232, -1.353, -1.869]]}

Bonds of each atom but hydrogen, with their lengths:
O1: N2 2.658, H7 1.812
N2: O1 2.658, C3 2.409
C3: N2 2.409, C4 2.768, H8 2.059
C4: C3 2.768, C5 2.852, C6 2.852, H9 2.040
C5: C4 2.852, C6 2.826, H10 2.040, H11 2.037
C6: C4 2.852, C5 2.826, H12 2.038, H13 2.039

Double bond: N2=C3

SMILES: O/N=C/C1CC1


{"atoms": ["C", "C", "C", "C", "C", "C", "N", "C", "C", "N", "H", "H", "H", "H", "H", "H", "H", "H", "H", "H"],
 "positions": [[-3.394, -4.332, -1.111], [-1.348, -5.266, 0.02], [1.142, -3.912, 0.289], [1.351, -1.622, -1.355], [1.24, 0.808, -0.635], [0.838, 1.624, 1.969], [0.751, 3.883, 2.832], [1.146, 5.966, 1.055], [-0.968, 6.264, -0.715], [-2.635, 6.454, -2.114], [-3.408, -2.468, -1.946], [-5.118, -5.418, -1.207], [-1.425, -7.137, 0.851], [2.653, -5.22, -0.232], [1.456, -3.457, 2.273], [1.571, -2.002, -3.355], [1.402, 2.241, -2.084], [0.548, 0.156, 3.37], [1.32, 7.703, 2.136], [2.88, 5.733, -0.042]]}

Bonds of each atom but hydrogen, with their lengths:
C1: C2 2.517, H11 2.043, H12 2.040
C2: C1 2.517, C3 2.847, H13 2.049
C3: C2 2.847, C4 2.827, H14 2.065, H15 2.060
C4: C3 2.827, C5 2.537, H16 2.048
C5: C4 2.537, C6 2.758, H17 2.044
C6: C5 2.758, N7 2.420, H18 2.050
N7: C6 2.420, C8 2.766
C8: N7 2.766, C9 2.773, H19 2.053, H20 2.065
C9: C8 2.773, N10 2.185
N10: C9 2.185

Double bonds: C1=C2, C4=C5, C6=N7
Triple bond: C9#N10

SMILES: C=CC/C=C\C=N/CC#N